**Effects of one substituent, calculated (gas phase, 298.15 K, ±0.02 eV)**

Bond dissociation enthalpy:

substituent: molecule; product; bond dissociation enthalpy (eV)
- 2-thienyl: O=CCCCc1cccs1; O=CCC[CH]c1cccs1 + [H]; 3.696
- 4-cyanophenyl: N#Cc1ccc(CCCC=O)cc1; N#Cc1ccc([CH]CCC=O)cc1 + [H]; 3.810
- propynyl: CC#CCCCC=O; CC#C[CH]CCC=O + [H]; 3.863
- phenyl: O=CCCCc1ccccc1; O=CCC[CH]c1ccccc1 + [H]; 3.864
- ethynyl: C#CCCCC=O; C#C[CH]CCC=O + [H]; 3.889
- acetamido: CC(=O)NCCCC=O; CC(=O)N[CH]CCC=O + [H]; 3.990
- acetyl: CC(=O)CCCC=O; CC(=O)[CH]CCC=O + [H]; 3.990
- dimethylamino: CN(C)CCCC=O; CN(C)[CH]CCC=O + [H]; 4.023
- carboxy: O=CCCCC(=O)O; O=CCC[CH]C(=O)O + [H]; 4.091
- methoxy: COCCCC=O; CO[CH]CCC=O + [H]; 4.139
- phenoxy: O=CCCCOc1ccccc1; O=CCC[CH]Oc1ccccc1 + [H]; 4.191
- chloro: O=CCCCCl; O=CCC[CH]Cl + [H]; 4.248
- acetoxy: CC(=O)OCCCC=O; CC(=O)O[CH]CCC=O + [H]; 4.276
- benzyl: O=CCCCCc1ccccc1; O=CCC[CH]Cc1ccccc1 + [H]; 4.294
- isopropyl: CC(C)CCCC=O; CC(C)[CH]CCC=O + [H]; 4.295
- allyl: C=CCCCCC=O; C=CC[CH]CCC=O + [H]; 4.301
- aminomethyl: NCCCCC=O; NC[CH]CCC=O + [H]; 4.305
- tert-butyl: CC(C)(C)CCCC=O; CC(C)(C)[CH]CCC=O + [H]; 4.308
- trifluoromethoxy: O=CCCCOC(F)(F)F; O=CCC[CH]OC(F)(F)F + [H]; 4.319
- fluoro: O=CCCCF; O=CCC[CH]F + [H]; 4.335

Hydrogenation of the C=C bond with [H][H]:

substituent: molecule; product; reaction enthalpy (eV)
- dihydroxyboryl: C=CC(OC(=O)CB(O)O)Oc1ccccc1; CCC(OC(=O)CB(O)O)Oc1ccccc1; -1.495
- nitro: C=CC(OC(=O)C[N+](=O)[O-])Oc1ccccc1; CCC(OC(=O)C[N+](=O)[O-])Oc1ccccc1; -1.451
- dimethylamino: C=CC(OC(=O)CN(C)C)Oc1ccccc1; CCC(OC(=O)CN(C)C)Oc1ccccc1; -1.435
- H: C=CC(OC(C)=O)Oc1ccccc1; CCC(OC(C)=O)Oc1ccccc1; -1.433
- aminomethyl: C=CC(OC(=O)CCN)Oc1ccccc1; CCC(OC(=O)CCN)Oc1ccccc1; -1.426
- carbamoyl: C=CC(OC(=O)CC(N)=O)Oc1ccccc1; CCC(OC(=O)CC(N)=O)Oc1ccccc1; -1.421
- tert-butyl: C=CC(OC(=O)CC(C)(C)C)Oc1ccccc1; CCC(OC(=O)CC(C)(C)C)Oc1ccccc1; -1.413

Proton affinity:

substituent: molecule; product; proton affinity (eV)
- carboxy: O=C(O)CC(=O)C(O)CC(=O)O; O=C(O)CC(=[OH+])C(O)CC(=O)O; 8.846
- H: CC(=O)C(O)CC(=O)O; CC(=[OH+])C(O)CC(=O)O; 8.889
- 2-furyl: O=C(O)CC(O)C(=O)Cc1ccco1; O=C(O)CC(O)C(=[OH+])Cc1ccco1; 8.927
- isopropyl: CC(C)CC(=O)C(O)CC(=O)O; CC(C)CC(=[OH+])C(O)CC(=O)O; 9.011
- 4-methylphenyl: Cc1ccc(CC(=O)C(O)CC(=O)O)cc1; Cc1ccc(CC(=[OH+])C(O)CC(=O)O)cc1; 9.099
- carboxymethyl: O=C(O)CCC(=O)C(O)CC(=O)O; O=C(O)CCC(=[OH+])C(O)CC(=O)O; 9.173